**Computed vibrations of CC(=O)N(C)[C@H]1NC[C@H](CNc2cnccn2)[C@@]2(O)CCC[C@H]2N1, C16H26N6O2 (gas phase, harmonic)**

Frequencies (harmonic, cm-1): 19, 33, 37, 52, 67, 79, 104, 116, 134, 160, 182, 197, 202, 216, 219, 224, 255, 261, 286, 299, 319, 362, 376, 414, 426, 428, 453, 465, 478, 486, 535, 543, 567, 589, 602, 606, 612, 628, 645, 662, 696, 716, 742, 762, 771, 838, 844, 854, 869, 886, 893, 913, 920, 942, 954, 969, 978, 984, 995, 1015, 1019, 1021, 1026, 1056, 1063, 1070, 1078, 1084, 1096, 1128, 1150, 1158, 1164, 1173, 1182, 1208, 1208, 1221, 1224, 1231, 1263, 1279, 1284, 1300, 1306, 1315, 1319, 1338, 1341, 1348, 1354, 1360, 1369, 1379, 1390, 1399, 1404, 1416, 1427, 1443, 1459, 1465, 1471, 1478, 1483, 1485, 1496, 1497, 1501, 1510, 1511, 1522, 1524, 1528, 1548, 1591, 1628, 1726, 2971, 2993, 3024, 3029, 3030, 3042, 3043, 3052, 3052, 3057, 3061, 3087, 3097, 3112, 3119, 3119, 3120, 3170, 3173, 3176, 3186, 3200, 3537, 3543, 3544, 3697
Zero-point energy: 271.8 kcal/mol
Entropy at 298.15 K (vibrations below 60 cm^-1 counted as 60): 645.2 J/(mol K)
Rotational constants (GHz): 0.423, 0.118, 0.103